Enthalpies of isomers (calculated, gas phase, 298.15 K, from a machine-learned potential, ±0.8 kJ/mol)

**C8H13FO2**

| isomer | enthalpy above the lowest of these (kJ/mol) |
| --- | --- |
| CC(C)(C)[C@@H]1C[C@@H](F)C(=O)O1 | 1 |
| CC(C)(C)[C@@H]1C[C@H](F)C(=O)O1 | 0 |

**C6H6ClN**

| isomer | enthalpy above the lowest of these (kJ/mol) |
| --- | --- |
| N#CC/C=C\C=C\Cl | 10 |
| N#CC/C=C\C=C/Cl | 9 |
| N#CC/C=C/C=C/Cl | 0 |
| N#CC/C=C/C=C\Cl | 0 |